# Computed reaction energies (isolated molecules, 298.15 K, ±0.017 to 0.05 eV)

{"reaction": "COC1CCCNCC1 + chlorine, ClCl ⇌ COC1CCCNCC1Cl + hydrogen chloride, Cl", "type": "chlorination of a saturated carbon", "heat_of_reaction_ev": -1.315, "delta_g_ev": -1.289}
{"reaction": "COC1CCCNCC1 + chlorine, ClCl ⇌ ClCOC1CCCNCC1 + hydrogen chloride, Cl", "type": "chlorination of a saturated carbon", "heat_of_reaction_ev": -1.418, "delta_g_ev": -1.388}
{"reaction": "CC=CP + water, O ⇌ CCC(O)P", "type": "addition of water to the C=C bond", "heat_of_reaction_ev": -0.326, "delta_g_ev": 0.164}
{"reaction": "CC=CP + water, O ⇌ CC(O)CP", "type": "addition of water to the C=C bond", "heat_of_reaction_ev": -0.483, "delta_g_ev": 0.013}
{"reaction": "CC=CP + hydrogen chloride, Cl ⇌ CC(Cl)CP", "type": "addition of hydrogen chloride to the C=C bond", "heat_of_reaction_ev": -0.679, "delta_g_ev": -0.206}
{"reaction": "CC=CP + methane, C ⇌ C=CP + ethane, CC", "type": "exchange of groups with methane", "heat_of_reaction_ev": 0.239, "delta_g_ev": 0.215}
{"reaction": "C#CCNC(=O)C(CNC(C)=O)C(C)C + water, O ⇌ aminomethylacetylene, C#CCN + CC(=O)NCC(C(=O)O)C(C)C", "type": "hydrolysis of the C(=O)-N bond", "heat_of_reaction_ev": 0.290, "delta_g_ev": 0.187}
{"reaction": "C#CCNC(=O)C(CNC(C)=O)C(C)C + methane, C ⇌ C#CCNC(=O)CCNC(C)=O + isobutane, CC(C)C", "type": "exchange of groups with methane", "heat_of_reaction_ev": 0.182, "delta_g_ev": 0.057}
{"reaction": "C#CCNC(=O)C(CNC(C)=O)C(C)C + chlorine, ClCl ⇌ C#CCNC(=O)C(Cl)(CNC(C)=O)C(C)C + hydrogen chloride, Cl", "type": "chlorination of a saturated carbon", "heat_of_reaction_ev": -1.235, "delta_g_ev": -1.198}
{"reaction": "C#CCNC(=O)C(CNC(C)=O)C(C)C + hydrogen, [H][H] ⇌ C=CCNC(=O)C(CNC(C)=O)C(C)C", "type": "hydrogenation of the C#C bond to C=C", "heat_of_reaction_ev": -1.768, "delta_g_ev": -1.413}
{"reaction": "C#Cc1c(Oc2ncccn2)ccc(OC)c1S(C)(=O)=O + hydrogen, [H][H] ⇌ C=Cc1c(Oc2ncccn2)ccc(OC)c1S(C)(=O)=O", "type": "hydrogenation of the C#C bond to C=C", "heat_of_reaction_ev": -1.804, "delta_g_ev": -1.410}
{"reaction": "C#Cc1c(Oc2ncccn2)ccc(OC)c1S(C)(=O)=O + chlorine, ClCl ⇌ C#Cc1c(Oc2nccc(Cl)n2)ccc(OC)c1S(C)(=O)=O + hydrogen chloride, Cl", "type": "chlorination of the aromatic ring", "heat_of_reaction_ev": -1.330, "delta_g_ev": -1.290}
{"reaction": "C#Cc1c(Oc2ncccn2)ccc(OC)c1S(C)(=O)=O + nitric acid, O[N+](=O)[O-] ⇌ C#Cc1c(Oc2ncccn2)c([N+](=O)[O-])cc(OC)c1S(C)(=O)=O + water, O", "type": "nitration of the aromatic ring with nitric acid", "heat_of_reaction_ev": -1.012, "delta_g_ev": -0.943}
{"reaction": "C#Cc1c(Oc2ncccn2)ccc(OC)c1S(C)(=O)=O + methane, C ⇌ acetylene, C#C + COc1ccc(Oc2ncccn2)c(C)c1S(C)(=O)=O", "type": "exchange of groups with methane", "heat_of_reaction_ev": 0.210, "delta_g_ev": 0.207}
{"reaction": "CP(C)c1cncs1 + chlorine, ClCl ⇌ CP(C)c1scnc1Cl + hydrogen chloride, Cl", "type": "chlorination of the aromatic ring", "heat_of_reaction_ev": -1.191, "delta_g_ev": -1.161}
{"reaction": "CP(C)c1cncs1 + nitric acid, O[N+](=O)[O-] ⇌ CP(C)c1scnc1[N+](=O)[O-] + water, O", "type": "nitration of the aromatic ring with nitric acid", "heat_of_reaction_ev": -1.136, "delta_g_ev": -1.047}
{"reaction": "CP(C)c1cncs1 + chlorine, ClCl ⇌ CP(C)c1cnc(Cl)s1 + hydrogen chloride, Cl", "type": "chlorination of the aromatic ring", "heat_of_reaction_ev": -1.176, "delta_g_ev": -1.158}
{"reaction": "CP(C)c1cncs1 + chlorine, ClCl ⇌ CP(CCl)c1cncs1 + hydrogen chloride, Cl", "type": "chlorination of a saturated carbon", "heat_of_reaction_ev": -1.096, "delta_g_ev": -1.063}
{"reaction": "C1NC2CCC3CCSCCC32CO1 + chlorine, ClCl ⇌ ClC1CC23COCNC2CCC3CCS1 + hydrogen chloride, Cl", "type": "chlorination of a saturated carbon", "heat_of_reaction_ev": -1.156, "delta_g_ev": -1.135}
{"reaction": "C1NC2CCC3CCSCCC32CO1 + hydrogen peroxide, OO ⇌ O=S1CCC2CCC3NCOCC23CC1 + water, O", "type": "oxidation of the sulfur atom with hydrogen peroxide", "heat_of_reaction_ev": -2.249, "delta_g_ev": -2.180}
{"reaction": "C1NC2CCC3CCSCCC32CO1 + chlorine, ClCl ⇌ ClC1CSCCC2CCC3NCOCC123 + hydrogen chloride, Cl", "type": "chlorination of a saturated carbon", "heat_of_reaction_ev": -1.205, "delta_g_ev": -1.159}
{"reaction": "O=C(CBr)OC[N+](=O)[O-] + methane, C ⇌ bromomethane, CBr + CC(=O)OC[N+](=O)[O-]", "type": "exchange of groups with methane", "heat_of_reaction_ev": -0.094, "delta_g_ev": -0.168}
{"reaction": "O=C(CBr)OC[N+](=O)[O-] + chlorine, ClCl ⇌ O=C(OC[N+](=O)[O-])C(Cl)Br + hydrogen chloride, Cl", "type": "chlorination of a saturated carbon", "heat_of_reaction_ev": -0.953, "delta_g_ev": -0.916}
{"reaction": "O=C(CBr)OC[N+](=O)[O-] + chlorine, ClCl ⇌ O=C(CBr)OC(Cl)[N+](=O)[O-] + hydrogen chloride, Cl", "type": "chlorination of a saturated carbon", "heat_of_reaction_ev": -0.977, "delta_g_ev": -0.944}
{"reaction": "O=C(CBr)OC[N+](=O)[O-] + ammonia, N ⇌ NCC(=O)OC[N+](=O)[O-] + hydrogen bromide, Br", "type": "exchange of bromine for amino", "heat_of_reaction_ev": -0.014, "delta_g_ev": -0.003}
{"reaction": "C=CCC=[O+][O-] + hydrogen chloride, Cl ⇌ [O-][O+]=CCCCCl", "type": "addition of hydrogen chloride to the C=C bond", "heat_of_reaction_ev": -0.660, "delta_g_ev": -0.173}
{"reaction": "C=CCC=[O+][O-] + hydrogen bromide, Br ⇌ CC(Br)CC=[O+][O-]", "type": "addition of hydrogen bromide to the C=C bond", "heat_of_reaction_ev": -0.818, "delta_g_ev": -0.338}
{"reaction": "C=CCC=[O+][O-] + bromine, BrBr ⇌ [O-][O+]=CCC(Br)CBr", "type": "addition of bromine to the C=C bond", "heat_of_reaction_ev": -1.241, "delta_g_ev": -0.730}
{"reaction": "C=CCC=[O+][O-] + water, O ⇌ CC(O)CC=[O+][O-]", "type": "addition of water to the C=C bond", "heat_of_reaction_ev": -0.581, "delta_g_ev": -0.088}
{"reaction": "CBOC(F)(F)F + chlorine, ClCl ⇌ FC(F)(F)OBCCl + hydrogen chloride, Cl", "type": "chlorination of a saturated carbon", "heat_of_reaction_ev": -0.998, "delta_g_ev": -0.960}
{"reaction": "O=C1CCCC1C1CO1 + methylamine, CN ⇌ CN=C1CCCC1C1CO1 + water, O", "type": "imine formation with methylamine", "heat_of_reaction_ev": -0.067, "delta_g_ev": -0.029}
{"reaction": "O=C1CCCC1C1CO1 + hydroxylamine, NO ⇌ ON=C1CCCC1C1CO1 + water, O", "type": "oxime formation", "heat_of_reaction_ev": -0.469, "delta_g_ev": -0.403}
{"reaction": "O=C1CCCC1C1CO1 + water, O ⇌ O=C1CCCC1C(O)CO", "type": "opening of the epoxide with water", "heat_of_reaction_ev": -1.096, "delta_g_ev": -0.608}
{"reaction": "O=C1CCCC1C1CO1 + methanol, CO ⇌ COC1(O)CCCC1C1CO1", "type": "addition of methanol to the carbonyl group", "heat_of_reaction_ev": -0.408, "delta_g_ev": 0.161}
{"reaction": "ON=C(CS)C1CC1 + chlorine, ClCl ⇌ ON=C(C(S)Cl)C1CC1 + hydrogen chloride, Cl", "type": "chlorination of a saturated carbon", "heat_of_reaction_ev": -1.120, "delta_g_ev": -1.085}
{"reaction": "ON=C(CS)C1CC1 + hydrogen, [H][H] ⇌ CCCC(CS)=NO", "type": "opening of the three-membered ring with hydrogen", "heat_of_reaction_ev": -1.583, "delta_g_ev": -1.250}
{"reaction": "ON=C(CS)C1CC1 + methane, C ⇌ CCS + ON=CC1CC1", "type": "exchange of groups with methane", "heat_of_reaction_ev": 0.263, "delta_g_ev": 0.168}
{"reaction": "ON=C(CS)C1CC1 + methane, C ⇌ methylcyclopropane, CC1CC1 + ON=CCS", "type": "exchange of groups with methane", "heat_of_reaction_ev": 0.329, "delta_g_ev": 0.235}
{"reaction": "CC(C)(C)C(C)(C)c1ccccc1 + chlorine, ClCl ⇌ CC(C)(CCl)C(C)(C)c1ccccc1 + hydrogen chloride, Cl", "type": "chlorination of a saturated carbon", "heat_of_reaction_ev": -1.219, "delta_g_ev": -1.179}
{"reaction": "CC(C)(C)C(C)(C)c1ccccc1 + methane, C ⇌ ethane, CC + CC(C)C(C)(C)c1ccccc1", "type": "exchange of groups with methane", "heat_of_reaction_ev": 0.071, "delta_g_ev": -0.002}
{"reaction": "CC(C)(C)C(C)(C)c1ccccc1 + chlorine, ClCl ⇌ CC(C)(C)C(C)(C)c1cccc(Cl)c1 + hydrogen chloride, Cl", "type": "chlorination of the aromatic ring", "heat_of_reaction_ev": -1.300, "delta_g_ev": -1.270}
{"reaction": "CC(C)(C)C(C)(C)c1ccccc1 + nitric acid, O[N+](=O)[O-] ⇌ CC(C)(C)C(C)(C)c1ccccc1[N+](=O)[O-] + water, O", "type": "nitration of the aromatic ring with nitric acid", "heat_of_reaction_ev": -0.971, "delta_g_ev": -0.886}